Calculated bond dissociation enthalpies of COC(C)(O)CC(C)=O (gas phase, 298.15 K, from a machine-learned potential, ±0.5 kcal/mol)

| bond | radicals formed | bond dissociation enthalpy (kcal/mol) |
| --- | --- | --- |
| C-C | CO[C](C)O + [CH2]C(C)=O | 84.6 |
| C-O | [CH3] + CC(=O)CC(C)([O])O | 85.4 |
| C-C | COC(C)(O)C[C]=O + [CH3] | 86.5 |
| C-C | [CH2]C(C)(O)OC + C[C]=O | 87.5 |
| C-O | C[O] + C[C](O)CC(C)=O | 89.2 |
| C-C | CO[C](O)CC(C)=O + [CH3] | 89.3 |
| C-H | COC(C)(O)[CH]C(C)=O + [H] | 95.8 |
| C-H | [CH2]OC(C)(O)CC(C)=O + [H] | 96.4 |
| C-H | [CH2]C(=O)CC(C)(O)OC + [H] | 96.4 |
| C-O | CO[C](C)CC(C)=O + [OH] | 101.9 |
| C-H | [CH2]C(O)(CC(C)=O)OC + [H] | 103.0 |
| O-H | COC(C)([O])CC(C)=O + [H] | 109.5 |